## Tautomeric equilibria (calculated, gas phase, 298.15 K, ±0.4 kcal/mol)

| tautomer A | tautomer B | ΔH (A to B) (kcal/mol) | ΔG (A to B) (kcal/mol) | B at equilibrium (%) |
| --- | --- | --- | --- | --- |
| COc1cnc(O)nc1 | COc1cnc(=O)[nH]c1 | 4.4 | 4.1 | <1 |
| COc1cnc(S)nc1 | COc1cnc(=S)[nH]c1 | 8.9 | 9.1 | <1 |
| COc1ncc(O)cn1 | COC1=NCC(=O)C=N1 | 17.5 | 17.1 | <1 |
| COc1ncc(S)cn1 | COC1=NCC(=S)C=N1 | 25.3 | 25.6 | <1 |
| CSc1cnc(O)nc1 | CSc1cnc(=O)[nH]c1 | 2.7 | 2.3 | 2 |
| Cc1cnc(C=O)nc1 | C=c1cnc(=CO)nc1 | 18.9 | 20.3 | <1 |
| Cc1cnc(O)nc1 | Cc1cnc(=O)[nH]c1 | 3.2 | 3.3 | <1 |
| Cc1ncc(Br)cn1 | C=C1N=CC(Br)=CN1 | 25.3 | 25.6 | <1 |
| Cc1ncc(C=O)cn1 | C=C1N=CC(C=O)C=N1 | 33.0 | 33.4 | <1 |
| Cc1ncc(C=O)cn1 | C=C1N=CC(C=O)=CN1 | 19.2 | 19.9 | <1 |
| Cc1ncc(C=O)cn1 | C=c1ncc(=CO)cn1 | 28.9 | 29.7 | <1 |
| Cc1ncc(CO)cn1 | C=C1N=CC(CO)=CN1 | 23.4 | 23.9 | <1 |
| Cc1ncc(F)cn1 | C=C1N=CC(F)=CN1 | 27.7 | 27.8 | <1 |
| Cc1ncc(O)cn1 | C=C1N=CC(=O)CN1 | 25.7 | 26.4 | <1 |
| Cc1ncc(O)cn1 | CC1=NCC(=O)C=N1 | 19.5 | 19.5 | <1 |
| Cc1ncc(O)cn1 | C=C1N=CC(O)=CN1 | 29.0 | 28.8 | <1 |